Calculated enthalpies of isomers of C10H14O3S (isolated molecules, 298.15 K, ±0.6 kcal/mol)

isomer,relative enthalpy (kcal/mol)
C=C[C@@H](C#CC)OC/C=C/S(C)(=O)=O,78.6
C=C[C@@H](OC/C=C\C#CC)S(C)(=O)=O,71.9
C=C[C@@H](CC(C)=O)S/C=C\CC(=O)O,5.3
C=C[C@@H](CC(=O)O)S/C=C/CC(C)=O,4.4
COC[C@@H](Cc1cccs1)OC(C)=O,0.0